# Enthalpies of homolysis (computed, gas phase, 298.15 K, some bonds left out, from a machine-learned potential, ±0.6 kcal/mol)

## COC(=O)C(=O)Cl

bond  radicals formed                           enthalpy of homolysis (kcal/mol)
C-H   [CH2]OC(=O)C(=O)Cl + [H] (hydrogen atom)  100.2
C-O   C[O] (methoxy radical) + O=[C]C(=O)Cl     96.3
C-Cl  COC(=O)[C]=O + [Cl] (chlorine atom)       79.7
C-C   CO[C]=O + O=[C]Cl                         77.0

## COC(=O)C(=O)c1ccc(C)cc1

bond  radicals formed                                    enthalpy of homolysis (kcal/mol)
C-H   COC(=O)C(=O)c1[c]cc(C)cc1 + [H] (hydrogen atom)    112.9
C-H   COC(=O)C(=O)c1c[c]c(C)cc1 + [H] (hydrogen atom)    112.8
C-C   COC(=O)C(=O)c1cc[c]cc1 + [CH3] (methyl radical)    104.0
C-H   [CH2]OC(=O)C(=O)c1ccc(C)cc1 + [H] (hydrogen atom)  99.6
C-C   COC(=O)[C]=O + Cc1cc[c]cc1                         99.2
C-O   C[O] (methoxy radical) + Cc1ccc(C(=O)[C]=O)cc1     94.9
C-H   [CH2]c1ccc(C(=O)C(=O)OC)cc1 + [H] (hydrogen atom)  88.7
C-C   CO[C]=O + Cc1ccc([C]=O)cc1                         79.2

## COC(=O)C(=O)c1ccc(Cl)cc1

bond  radicals formed                                     enthalpy of homolysis (kcal/mol)
C-H   COC(=O)C(=O)c1c[c]c(Cl)cc1 + [H] (hydrogen atom)    114.7
C-H   COC(=O)C(=O)c1[c]cc(Cl)cc1 + [H] (hydrogen atom)    113.1
C-H   [CH2]OC(=O)C(=O)c1ccc(Cl)cc1 + [H] (hydrogen atom)  99.7
C-C   COC(=O)[C]=O + Clc1cc[c]cc1                         98.7
C-Cl  COC(=O)C(=O)c1cc[c]cc1 + [Cl] (chlorine atom)       96.9
C-O   C[O] (methoxy radical) + O=[C]C(=O)c1ccc(Cl)cc1     95.3
C-C   CO[C]=O + O=[C]c1ccc(Cl)cc1                         79.5